Distorted molecules, calculated positions (Å) and forces (eV/Å, ±0.009). Atoms in the order of the SMILES, hydrogens last

## C[C@H](c1ccccc1)[S@](C)=O

Energy above the relaxed shape: 3.684 eV

atom,x (Å),y (Å),z (Å),Fx (eV/Å),Fy (eV/Å),Fz (eV/Å)
C1,0.922,1.715,-1.650,3.000,-1.852,-2.431
C2,-0.183,0.879,-1.102,1.077,0.333,-2.839
C3,0.184,0.526,0.196,-4.398,-3.348,6.915
C4,1.100,-0.415,0.671,2.836,3.203,-8.232
C5,1.327,-0.831,1.851,-1.882,-0.982,7.342
C6,0.278,-0.527,2.879,9.392,-5.486,0.599
C7,-0.683,0.131,2.417,-8.570,1.865,7.807
C8,-0.841,0.565,1.236,-1.322,5.063,-9.154
S9,-0.449,-0.502,-2.296,4.107,-0.144,-1.602
C10,-1.571,-1.487,-1.495,-2.080,1.256,1.722
O11,0.884,-1.297,-2.337,-2.238,1.237,0.075
H12,0.773,2.079,-2.658,-0.355,0.185,-0.209
H13,1.151,2.504,-1.018,0.100,1.600,1.190
H14,1.936,1.129,-1.742,-1.968,0.694,0.308
H15,-1.063,1.453,-1.196,-1.326,0.527,0.392
H16,1.874,-0.498,-0.089,0.357,-0.971,0.167
H17,2.227,-1.332,2.102,0.441,-0.599,0.224
H18,0.480,-0.972,3.862,-0.681,0.660,-0.311
H19,-1.586,0.319,3.256,2.079,-0.288,-2.420
H20,-1.758,1.153,0.928,0.873,-0.755,0.688
H21,-1.199,-1.732,-0.505,-0.134,-0.290,0.140
H22,-1.766,-2.320,-2.109,-0.116,-1.067,-0.573
H23,-2.507,-0.850,-1.441,0.808,-0.841,0.201

## CSn1ccnn1

Energy above the relaxed shape: 2.456 eV

atom,x (Å),y (Å),z (Å),Fx (eV/Å),Fy (eV/Å),Fz (eV/Å)
C1,1.767,-0.964,1.029,-3.823,-9.803,-2.273
S2,-0.192,-1.316,1.143,1.948,1.740,0.521
N3,-0.721,-0.151,-0.064,2.338,-5.258,3.013
C4,-0.946,1.098,0.007,-3.067,3.050,-2.246
C5,-1.424,1.288,-1.417,0.688,5.843,3.452
N6,-1.073,0.284,-2.075,-0.145,-5.200,-1.926
N7,-0.733,-0.764,-1.196,-0.347,2.283,-3.653
H8,2.008,-1.532,0.062,-0.049,1.786,1.175
H9,2.031,-0.082,1.230,1.756,7.023,0.916
H10,2.121,-1.654,1.801,-0.083,0.210,0.125
H11,-1.069,1.564,0.968,0.021,0.345,-0.189
H12,-1.777,2.277,-1.917,0.765,-2.019,1.086